Heats of reaction (computed, isolated molecules, 298.15 K, machine-learned potential, ±3 kJ/mol)

reaction	type	ΔH (kJ/mol)
C=COCC=CP(C)C + methane (C) ⇌ C=COCC + C=CP(C)C	exchange of groups with methane	17
C=COCC=CP(C)C + hydrogen ([H][H]) ⇌ C=COCCCP(C)C	hydrogenation of the C=C bond	-122
C=COCC=CP(C)C + hydrogen bromide (Br) ⇌ C=COCC(Br)CP(C)C	addition of hydrogen bromide to the C=C bond	-69
C=COCC=CP(C)C + chlorine (ClCl) ⇌ C=COCC=CP(C)CCl + hydrogen chloride (Cl)	chlorination of a saturated carbon	-109
C=COCC=CP(C)C + hydrogen chloride (Cl) ⇌ CC(Cl)OCC=CP(C)C	addition of hydrogen chloride to the C=C bond	-73
C=COCC=CP(C)C + water (O) ⇌ CP(C)C=CCOCCO	addition of water to the C=C bond	-25
C=COCC=CP(C)C + chlorine (ClCl) ⇌ C=COC(Cl)C=CP(C)C + hydrogen chloride (Cl)	chlorination of a saturated carbon	-128
C=COCC=CP(C)C + hydrogen chloride (Cl) ⇌ C=COCCC(Cl)P(C)C	addition of hydrogen chloride to the C=C bond	-63
C=COCC=CS(C)=O + hydrogen ([H][H]) ⇌ C=COCCCS(C)=O	hydrogenation of the C=C bond	-128
C=COCC=CS(C)=O + hydrogen ([H][H]) ⇌ CCOCC=CS(C)=O	hydrogenation of the C=C bond	-109
C=COCC=CS(C)=O + hydrogen chloride (Cl) ⇌ C=COCC(Cl)CS(C)=O	addition of hydrogen chloride to the C=C bond	-62
C=COCC=CS(C)=O + hydrogen bromide (Br) ⇌ CS(=O)C=CCOCCBr	addition of hydrogen bromide to the C=C bond	-52
C=COCC=CS(C)=O + 1,3-butadiene (C=CC=C) ⇌ C=COCC1CC=CCC1S(C)=O	Diels-Alder reaction with 1,3-butadiene	-168
C=COCC=CS(C)=O + hydrogen chloride (Cl) ⇌ CS(=O)C=CCOCCCl	addition of hydrogen chloride to the C=C bond	-37
C=COCC=CS(C)=O + bromine (BrBr) ⇌ CS(=O)C=CCOC(Br)CBr	addition of bromine to the C=C bond	-117
C=COCC=CS(C)=O + chlorine (ClCl) ⇌ C=COCC=CS(=O)CCl + hydrogen chloride (Cl)	chlorination of a saturated carbon	-104
C=COCC=C[N+](=O)[O-] + chlorine (ClCl) ⇌ C=COC(Cl)C=C[N+](=O)[O-] + hydrogen chloride (Cl)	chlorination of a saturated carbon	-120
C=COCC=C[N+](=O)[O-] + bromine (BrBr) ⇌ C=COCC(Br)C(Br)[N+](=O)[O-]	addition of bromine to the C=C bond	-91
C=COCC=C[N+](=O)[O-] + methane (C) ⇌ methyl vinyl ether (C=COC) + CC=C[N+](=O)[O-]	exchange of groups with methane	13
C=COCC=C[N+](=O)[O-] + hydrogen bromide (Br) ⇌ O=[N+]([O-])C=CCOCCBr	addition of hydrogen bromide to the C=C bond	-51
C=COCC=C[N+](=O)[O-] + hydrogen bromide (Br) ⇌ C=COCC(Br)C[N+](=O)[O-]	addition of hydrogen bromide to the C=C bond	-67
C=COCC=C[N+](=O)[O-] + hydrogen chloride (Cl) ⇌ CC(Cl)OCC=C[N+](=O)[O-]	addition of hydrogen chloride to the C=C bond	-73
C=COCC=C[N+](=O)[O-] + 1,3-butadiene (C=CC=C) ⇌ O=[N+]([O-])C=CCOC1CC=CCC1	Diels-Alder reaction with 1,3-butadiene	-160
C=COCC=C[N+](=O)[O-] + 3 hydrogen ([H][H]) ⇌ C=COCC=CN + 2 water (O)	reduction of the nitro group with hydrogen	-460
CC(=O)OC=CN + hydrogen ([H][H]) ⇌ CC(=O)OCCN	hydrogenation of the C=C bond	-103
CC(=O)OC=CN + bromine (BrBr) ⇌ CC(=O)OC(Br)C(N)Br	addition of bromine to the C=C bond	-115
CC(=O)OC=CN + water (O) ⇌ CC(=O)OCC(N)O	addition of water to the C=C bond	-52
CC(=O)OC=CN + 1,3-butadiene (C=CC=C) ⇌ CC(=O)OC1CC=CCC1N	Diels-Alder reaction with 1,3-butadiene	-164
CC(=O)OC=CN + chlorine (ClCl) ⇌ NC=COC(=O)CCl + hydrogen chloride (Cl)	chlorination of a saturated carbon	-96
CC(=O)OC=CN + hydrogen chloride (Cl) ⇌ CC(=O)OCC(N)Cl	addition of hydrogen chloride to the C=C bond	-66
CC(=O)OC=CN + water (O) ⇌ acetic acid (CC(=O)O) + NC=CO	hydrolysis of the C(=O)-O bond	5
CC(=O)OC=CN + hydrogen bromide (Br) ⇌ CC(=O)OC(Br)CN	addition of hydrogen bromide to the C=C bond	-53